A relaxed molecule, calculated positions (Å). Atoms in no particular order

25
C8H12F2O2S
H 3.546 1.479 1.242
H -0.021 -1.566 0.871
F -0.175 -2.257 -1.379
O 2.498 -0.803 -0.055
C -2.537 -0.297 0.123
C -1.980 -0.079 -1.068
O 2.209 1.362 -1.233
C -0.266 -0.550 1.174
H 0.272 -0.348 2.101
C -1.767 -0.406 1.406
H -3.614 -0.397 0.184
H 2.232 0.799 2.233
H 2.003 2.365 1.376
H -1.969 0.479 2.018
F -0.546 -1.170 -3.234
C 0.079 -1.092 -2.027
H -0.133 1.432 0.340
C -0.499 0.101 -1.274
C 2.468 1.383 1.348
H -2.134 -1.258 1.980
H 1.149 -1.031 -2.205
S 1.942 0.519 -0.101
C 0.166 0.413 0.076
H -0.325 0.951 -1.937
H -2.596 -0.034 -1.955

Bonds of each atom but hydrogen, with their lengths:
F3: C16 1.357
O4: S22 1.435
C5: C6 1.333, C10 1.500, H11 1.083
C6: C5 1.333, C18 1.506, H25 1.081
O7: S22 1.436
C8: H2 1.088, H9 1.091, C10 1.526, C23 1.523
C10: C5 1.500, C8 1.526, H14 1.095, H20 1.091
F15: C16 1.361
C16: F3 1.357, F15 1.361, C18 1.525, H21 1.086
C18: C6 1.506, C16 1.525, C23 1.537, H24 1.092
C19: H1 1.087, H12 1.086, H13 1.087, S22 1.767
S22: O4 1.435, O7 1.436, C19 1.767, C23 1.788
C23: C8 1.523, H17 1.094, C18 1.537, S22 1.788

Double bonds: O4=S22, C5=C6, O7=S22

SMILES: CS(=O)(=O)[C@@H]1CCC=C[C@@H]1C(F)F

Atoms in the order of the SMILES: C19, S22, O4, O7, C23, C8, C10, C5, C6, C18, C16, F15, F3